**Conformers, calculated (isolated molecules, atoms numbered as in the SMILES, hydrogens last, machine-learned potential, ±0.004 eV)**

C=C[C@@H](C=O)C[C@H](C=C)C(F)F

| conformer | shape | ΔE (eV) |
| --- | --- | --- |
| 1 | C1-C2-C3-C4 108°; C2-C3-C4-O5 113°; C2-C3-C6-C7 177°; C3-C6-C7-C8 -56°; C6-C7-C8-C9 121° | 0.000 |
| 2 | C1-C2-C3-C4 108°; C2-C3-C4-O5 112°; C2-C3-C6-C7 176°; C3-C6-C7-C8 -55°; C6-C7-C8-C9 120° | 0.038 |
| 3 | C1-C2-C3-C4 105°; C2-C3-C4-O5 117°; C2-C3-C6-C7 166°; C3-C6-C7-C8 -73°; C6-C7-C8-C9 -8° | 0.047 |
| 4 | C1-C2-C3-C4 107°; C2-C3-C4-O5 105°; C2-C3-C6-C7 158°; C3-C6-C7-C8 179°; C6-C7-C8-C9 113° | 0.072 |
| 5 | C1-C2-C3-C4 -110°; C2-C3-C4-O5 -105°; C2-C3-C6-C7 174°; C3-C6-C7-C8 -71°; C6-C7-C8-C9 -12° | 0.096 |

C[C@@H]1C[C@H](O)OC1=O

| conformer | shape | ΔE (eV) |
| --- | --- | --- |
| 1 | C3-C4-O5-H16 -174° | 0.000 |
| 2 | C3-C4-O5-H16 177° | 0.030 |
| 3 | C3-C4-O5-H16 -54° | 0.066 |
| 4 | C3-C4-O5-H16 -51° | 0.124 |

O=[N+]([O-])/C=C/Cc1ccccc1

| conformer | shape | ΔE (eV) |
| --- | --- | --- |
| 1 | O1-N2-C4-C5 0°; C4-C5-C6-C7 0°; C5-C6-C7-C8 89° | 0.000 |
| 2 | O1-N2-C4-C5 -1°; C4-C5-C6-C7 117°; C5-C6-C7-C8 100° | 0.028 |

O=[N+]([O-])/C=C\Cc1ccccc1

| conformer | shape | ΔE (eV) |
| --- | --- | --- |
| 1 | O1-N2-C4-C5 -158°; C4-C5-C6-C7 -109°; C5-C6-C7-C8 -98° | 0.000 |
| 2 | O1-N2-C4-C5 162°; C4-C5-C6-C7 106°; C5-C6-C7-C8 89° | 0.003 |
| 3 | O1-N2-C4-C5 -162°; C4-C5-C6-C7 150°; C5-C6-C7-C8 96° | 0.020 |

C#C[C@@H](C)O[C@@]12NCCCC[C@@]1(/C=N/O)CCCN2C

| conformer | shape | ΔE (eV) |
| --- | --- | --- |
| 1 | C2-C3-O5-C6 98°; C3-O5-C6-N7 58°; C11-C12-C13-N14 -111°; C13-N14-O15-H36 178°; O5 on C6 axial; N7 on C6 equatorial; C11 on C12 equatorial; C13 on C12 axial; C20 on N19 axial; hydrogen bond N7-H···N14 2.22 Å | 0.000 |
| 2 | C2-C3-O5-C6 130°; C3-O5-C6-N7 64°; C11-C12-C13-N14 96°; C13-N14-O15-H36 -180°; O5 on C6 axial; N7 on C6 equatorial; C11 on C12 equatorial; C13 on C12 axial; C20 on N19 axial | 0.001 |
| 3 | C2-C3-O5-C6 132°; C3-O5-C6-N7 67°; C11-C12-C13-N14 -110°; C13-N14-O15-H36 179°; O5 on C6 axial; N7 on C6 equatorial; C11 on C12 equatorial; C13 on C12 axial; C20 on N19 axial; hydrogen bond N7-H···N14 2.25 Å | 0.002 |
| 4 | C2-C3-O5-C6 113°; C3-O5-C6-N7 60°; C11-C12-C13-N14 95°; C13-N14-O15-H36 -179°; O5 on C6 axial; N7 on C6 equatorial; C11 on C12 equatorial; C13 on C12 axial; C20 on N19 axial | 0.011 |
| 5 | C2-C3-O5-C6 153°; C3-O5-C6-N7 81°; C11-C12-C13-N14 18°; C13-N14-O15-H36 -180°; O5 on C6 axial; N7 on C6 equatorial; C11 on C12 equatorial; C13 on C12 axial; C20 on N19 equatorial | 0.036 |

C#C[C@@H](C)O[C@@]12NCCCC[C@]1(/C=N/O)CCCN2C

| conformer | shape | ΔE (eV) |
| --- | --- | --- |
| 1 | C2-C3-O5-C6 136°; C3-O5-C6-N7 63°; C11-C12-C13-N14 -104°; C13-N14-O15-H36 180°; O5 on C6 equatorial; N7 on C6 axial; C11 on C12 equatorial; C13 on C12 axial; C20 on N19 axial | 0.000 |
| 2 | C2-C3-O5-C6 101°; C3-O5-C6-N7 45°; C11-C12-C13-N14 -105°; C13-N14-O15-H36 180°; O5 on C6 equatorial; N7 on C6 axial; C11 on C12 equatorial; C13 on C12 axial; C20 on N19 axial | 0.179 |
| 3 | C2-C3-O5-C6 75°; C3-O5-C6-N7 42°; C11-C12-C13-N14 -104°; C13-N14-O15-H36 179°; O5 on C6 equatorial; N7 on C6 axial; C11 on C12 equatorial; C13 on C12 axial; C20 on N19 axial | 0.199 |
| 4 | C2-C3-O5-C6 85°; C3-O5-C6-N7 49°; C11-C12-C13-N14 -114°; C13-N14-O15-H36 179° | 0.207 |